# Calculated dissociation curves of O=C(O)NBr and Clc1ccccc1, Br···C (gas phase, molecules kept rigid in the shapes that they have in contact, zero with the same shapes far apart, ±0.4 kJ/mol)

distance (Å): interaction energy (kJ/mol)
3.29: -11.1
3.49: -22.1
3.69: -24.6
3.89: -23.2
4.09: -20.3
4.39: -15.6
4.69: -11.6
5.19: -6.9
5.69: -4.2
6.69: -1.8
7.69: -0.9
9.69: -0.3